Deprotonation enthalpies (calculated, isolated molecules, 298.15 K, from a machine-learned potential, ±1.9 kJ/mol):

**O=C(O)CN=CCF**

ion formed	atom	deprotonation enthalpy (kJ/mol)
O=C([O-])CN=CCF	O	1405
O=C(O)[CH-]N=CCF	C	1428

**O=C(O)CN=CCS**

ion formed	atom	deprotonation enthalpy (kJ/mol)
O=C(O)CN=CC[S-]	S	1403
O=C([O-])CN=CCS	O	1404
O=C(O)[CH-]N=CCS	C	1444